**Tautomeric equilibria (calculated, gas phase, 298.15 K, ±0.013 to 0.03 eV)**

tautomer A: tautomer B; ΔH (A to B) (eV); ΔG (A to B) (eV)
NCC(=O)NCC1CO1: NC=C(O)NCC1CO1; 1.124; 1.123
NCC(=O)NCC1CO1: N=CC(O)NCC1CO1; 1.103; 1.101
NCC(=O)NCC1CO1: NCC(O)=NCC1CO1; 0.573; 0.593
CC(C)(C)c1cnccc1N: CC(C)(C)c1c[nH]ccc1=N; 0.519; 0.520
FC(F)(F)c1ccc(S)cc1: FC(F)(F)C1=CCC(=S)C=C1; 1.085; 1.088
COC(=O)CNS(=O)(=O)c1cccc(C(=O)O)c1: COC(O)=CNS(=O)(=O)c1cccc(C(=O)O)c1; 0.936; 0.939
NCCNS(=O)(=O)c1cccc(O)c1: NCCNS(=O)(=O)C1=CC=CC(=O)C1; 0.754; 0.723
Sc1ncsn1: S=c1ncs[nH]1; 0.528; 0.522